Enthalpies of isomers of C7H16ClNSi (calculated, isolated molecules, 298.15 K, ±0.02 eV)

isomer: relative enthalpy (eV)
CN(/C=C/Cl)C[Si](C)(C)C: 0.712
C/N=C(/CCCl)[Si](C)(C)C: 0.290
C/N=C(/CCl)C[Si](C)(C)C: 0.000